Calculated conformers (isolated molecules, atoms numbered as in the SMILES, hydrogens last, ±0.1 kcal/mol)

**CN(C)C/C=C\C(=O)CF**

conformer: shape | relative energy (kcal/mol)
- 1: C1-N2-C4-C5 168°; N2-C4-C5-C6 165°; C5-C6-C7-O8 10°; C6-C7-C9-F10 1° | 0.00
- 2: C1-N2-C4-C5 157°; N2-C4-C5-C6 -22°; C5-C6-C7-O8 119°; C6-C7-C9-F10 19° | 0.71
- 3: C1-N2-C4-C5 -168°; N2-C4-C5-C6 -163°; C5-C6-C7-O8 -11°; C6-C7-C9-F10 179° | 1.54

**CC/C(C)=C/c1ccc([N+](=O)[O-])cc1**

- 1: C1-C2-C3-C4 62°; C3-C5-C6-C7 141°; C8-C9-N10-O11 179° | 0.00
- 2: C1-C2-C3-C4 179°; C3-C5-C6-C7 -43°; C8-C9-N10-O11 0° | 0.12
- 3: C1-C2-C3-C4 -74°; C3-C5-C6-C7 142°; C8-C9-N10-O11 0° | 0.31

**CC/C(C)=C\c1ccc([N+](=O)[O-])cc1**

- 1: C1-C2-C3-C4 -74°; C3-C5-C6-C7 -40°; C8-C9-N10-O11 -180° | 0.00
- 2: C1-C2-C3-C4 49°; C3-C5-C6-C7 138°; C8-C9-N10-O11 -179° | 0.70
- 3: C1-C2-C3-C4 173°; C3-C5-C6-C7 -84°; C8-C9-N10-O11 0° | 4.30

**Sc1ccc(-c2ccncc2)s1**

- 1: H13-S1-C2-C3 -108°; C4-C5-C6-C7 158° | 0.00
- 2: H13-S1-C2-C3 4°; C4-C5-C6-C7 -160° | 1.77

**CC(=O)NC[C@H](C(=O)O)[Si](C)(C)C**

- 1: C1-C2-N4-C5 176°; C2-N4-C5-C6 -82°; N4-C5-C6-C7 -59°; C5-C6-C7-O8 -18°; C6-C7-O9-H21 179° | 0.00
- 2: C1-C2-N4-C5 176°; C2-N4-C5-C6 -80°; N4-C5-C6-C7 -60°; C5-C6-C7-O8 -22°; C6-C7-O9-H21 179° | 0.14
- 3: C1-C2-N4-C5 178°; C2-N4-C5-C6 126°; N4-C5-C6-C7 71°; C5-C6-C7-O8 156°; C6-C7-O9-H21 -178° | 1.47
- 4: C1-C2-N4-C5 176°; C2-N4-C5-C6 -79°; N4-C5-C6-C7 -59°; C5-C6-C7-O8 159°; C6-C7-O9-H21 -177° | 1.60
- 5: C1-C2-N4-C5 178°; C2-N4-C5-C6 70°; N4-C5-C6-C7 172°; C5-C6-C7-O8 -37°; C6-C7-O9-H21 177° | 2.64

**C=COB(O)[C@H]1OC[C@@H](C(F)(F)F)C[C@]1(CC(C)(C)C)[N+](=O)[O-]**

- 1: C1-C2-O3-B4 -179°; C2-O3-B4-O5 3°; O3-B4-O5-H27 180°; O3-B4-C6-O7 -156°; C8-C9-C10-F11 -59°; B4 on C6 axial; C10 on C9 equatorial; C16 on C15 equatorial; N21 on C15 axial; hydrogen bond O5-H···O7 2.23 Å | 0.00
- 2: C1-C2-O3-B4 -175°; C2-O3-B4-O5 2°; O3-B4-O5-H27 176°; O3-B4-C6-O7 -138°; C8-C9-C10-F11 -177°; B4 on C6 axial; C10 on C9 equatorial; C16 on C15 equatorial; N21 on C15 axial | 0.12
- 3: C1-C2-O3-B4 163°; C2-O3-B4-O5 180°; O3-B4-O5-H27 0°; O3-B4-C6-O7 62°; C8-C9-C10-F11 62°; B4 on C6 axial; C10 on C9 equatorial; C16 on C15 equatorial; N21 on C15 axial | 1.52
- 4: C1-C2-O3-B4 178°; C2-O3-B4-O5 1°; O3-B4-O5-H27 -174°; O3-B4-C6-O7 -7°; C8-C9-C10-F11 -56°; hydrogen bond O5-H···O23 1.94 Å | 2.04
- 5: C1-C2-O3-B4 -62°; C2-O3-B4-O5 1°; O3-B4-O5-H27 2°; O3-B4-C6-O7 52°; C8-C9-C10-F11 -178°; B4 on C6 axial; C10 on C9 equatorial; C16 on C15 equatorial; N21 on C15 axial | 3.70